# Calculated enthalpies of isomers (isolated molecules, 298.15 K)

## C14H13NO (±1.1 kJ/mol)

{"isomer": "C/C(=C/c1ccncc1)Oc1ccccc1", "delta_h_relative_to_the_lowest_isomer_listed_kj_per_mol": 0.0}
{"isomer": "C/C(=C\\c1ccncc1)Oc1ccccc1", "delta_h_relative_to_the_lowest_isomer_listed_kj_per_mol": 2.5}

## C15H19NO2 (±1.2 kJ/mol)

{"isomer": "C=CC[C@@H]1CC[C@@H](c2ccc([N+](=O)[O-])cc2)CC1", "delta_h_relative_to_the_lowest_isomer_listed_kj_per_mol": 0.0}
{"isomer": "C=CC[C@@H]1CC[C@H](c2ccc([N+](=O)[O-])cc2)CC1", "delta_h_relative_to_the_lowest_isomer_listed_kj_per_mol": 10.0}

## C8H14FN (±0.8 kJ/mol)

{"isomer": "CN(C)/C=C(\\CF)C1CC1", "delta_h_relative_to_the_lowest_isomer_listed_kj_per_mol": 5.7}
{"isomer": "CN(C)/C=C(/CF)C1CC1", "delta_h_relative_to_the_lowest_isomer_listed_kj_per_mol": 0.0}

## C11H9NO (±2 kJ/mol)

{"isomer": "NC(=O)c1ccc2ccccc2c1", "delta_h_relative_to_the_lowest_isomer_listed_kj_per_mol": 0.0}
{"isomer": "C#Cc1ccc2c(OC)c[nH]c2c1", "delta_h_relative_to_the_lowest_isomer_listed_kj_per_mol": 298.6}
{"isomer": "C=Cc1ccc2c(C=O)c[nH]c2c1", "delta_h_relative_to_the_lowest_isomer_listed_kj_per_mol": 133.1}
{"isomer": "Nc1ccc2cccc(C=O)c2c1", "delta_h_relative_to_the_lowest_isomer_listed_kj_per_mol": 64.8}
{"isomer": "C=Cc1cc2cccc(C=O)c2[nH]1", "delta_h_relative_to_the_lowest_isomer_listed_kj_per_mol": 109.3}
{"isomer": "C=Cc1ccc(-c2ccncc2)o1", "delta_h_relative_to_the_lowest_isomer_listed_kj_per_mol": 192.5}
{"isomer": "C#Cc1cccc2cc(OC)[nH]c12", "delta_h_relative_to_the_lowest_isomer_listed_kj_per_mol": 270.6}
{"isomer": "Nc1cccc2ccc(C=O)cc12", "delta_h_relative_to_the_lowest_isomer_listed_kj_per_mol": 64.5}